Bond dissociation enthalpies, calculated (isolated molecules, 298.15 K, some bonds left out, from a machine-learned potential, ±2 kJ/mol)

CCOC(=O)C(N)OC(C)=O

| bond | radicals formed | bond dissociation enthalpy (kJ/mol) |
| --- | --- | --- |
| C-C | methyl radical ([CH3]) + [CH2]OC(=O)C(N)OC(C)=O | 380.9 |
| C-O | ethyl radical ([CH2]C) + CC(=O)OC(N)C([O])=O | 379.5 |
| C-O | CC[O] + CC(=O)OC(N)[C]=O | 423.2 |
| C-C | CCO[C]=O + CC(=O)O[CH]N | 365.7 |
| C-N | CCOC(=O)[CH]OC(C)=O + amino radical ([NH2]) | 350.9 |
| C-O | CCOC(=O)[CH]N + CC([O])=O | 301.8 |
| C-O | CCOC(=O)C(N)[O] + acetyl radical (C[C]=O) | 421.3 |
| C-C | CCOC(=O)C(N)O[C]=O + methyl radical ([CH3]) | 395.8 |
| C-H | [CH2]COC(=O)C(N)OC(C)=O + hydrogen atom ([H]) | 427.5 |
| C-H | C[CH]OC(=O)C(N)OC(C)=O + hydrogen atom ([H]) | 411.1 |
| C-H | CCOC(=O)[C](N)OC(C)=O + hydrogen atom ([H]) | 357.4 |
| N-H | CCOC(=O)C([NH])OC(C)=O + hydrogen atom ([H]) | 434.3 |
| C-H | [CH2]C(=O)OC(N)C(=O)OCC + hydrogen atom ([H]) | 413.9 |

CCOC(=O)C(N)S

| bond | radicals formed | bond dissociation enthalpy (kJ/mol) |
| --- | --- | --- |
| C-C | methyl radical ([CH3]) + [CH2]OC(=O)C(N)S | 384.2 |
| C-O | CC[O] + NC(S)[C]=O | 424.4 |
| C-C | CCO[C]=O + N[CH]S | 346.7 |
| C-N | CCOC(=O)[CH]S + amino radical ([NH2]) | 303.8 |
| C-S | CCOC(=O)[CH]N + sulfanyl radical ([SH]) | 235.2 |
| C-H | [CH2]COC(=O)C(N)S + hydrogen atom ([H]) | 431.2 |
| C-H | C[CH]OC(=O)C(N)S + hydrogen atom ([H]) | 410.9 |
| C-H | CCOC(=O)[C](N)S + hydrogen atom ([H]) | 333.2 |
| N-H | CCOC(=O)C([NH])S + hydrogen atom ([H]) | 424.3 |
| S-H | CCOC(=O)C(N)[S] + hydrogen atom ([H]) | 369.6 |

CCOC(=O)C(N)S(C)(=O)=O

| bond | radicals formed | bond dissociation enthalpy (kJ/mol) |
| --- | --- | --- |
| C-C | methyl radical ([CH3]) + [CH2]OC(=O)C(N)S(C)(=O)=O | 383.4 |
| C-O | ethyl radical ([CH2]C) + CS(=O)(=O)C(N)C([O])=O | 389.7 |
| C-O | CC[O] + CS(=O)(=O)C(N)[C]=O | 429.0 |
| C-C | CCO[C]=O + CS(=O)(=O)[CH]N | 339.5 |
| C-N | CCOC(=O)[CH]S(C)(=O)=O + amino radical ([NH2]) | 365.2 |
| C-S | CCOC(=O)[CH]N + C[S](=O)=O | 216.7 |
| C-H | [CH2]COC(=O)C(N)S(C)(=O)=O + hydrogen atom ([H]) | 431.8 |
| C-H | C[CH]OC(=O)C(N)S(C)(=O)=O + hydrogen atom ([H]) | 412.5 |
| C-H | CCOC(=O)[C](N)S(C)(=O)=O + hydrogen atom ([H]) | 343.8 |
| N-H | CCOC(=O)C([NH])S(C)(=O)=O + hydrogen atom ([H]) | 434.5 |
| C-H | [CH2]S(=O)(=O)C(N)C(=O)OCC + hydrogen atom ([H]) | 437.4 |

CCOC(=O)C(N)SC

| bond | radicals formed | bond dissociation enthalpy (kJ/mol) |
| --- | --- | --- |
| C-C | methyl radical ([CH3]) + [CH2]OC(=O)C(N)SC | 379.9 |
| C-O | CC[O] + CSC(N)[C]=O | 423.0 |
| C-C | CCO[C]=O + CS[CH]N | 348.6 |
| C-N | CCOC(=O)[CH]SC + amino radical ([NH2]) | 311.5 |
| C-S | CCOC(=O)[CH]N + C[S] | 230.3 |
| C-S | CCOC(=O)C(N)[S] + methyl radical ([CH3]) | 315.5 |
| C-H | [CH2]COC(=O)C(N)SC + hydrogen atom ([H]) | 430.4 |
| C-H | C[CH]OC(=O)C(N)SC + hydrogen atom ([H]) | 410.4 |
| C-H | CCOC(=O)[C](N)SC + hydrogen atom ([H]) | 337.8 |
| N-H | CCOC(=O)C([NH])SC + hydrogen atom ([H]) | 424.8 |
| C-H | [CH2]SC(N)C(=O)OCC + hydrogen atom ([H]) | 395.4 |